Proton affinities, computed (isolated molecules, 298.15 K, machine-learned potential, ±2 kJ/mol)

**CSc1[nH]nnc1C(N)(OCC(O)C=O)n1nc(C(N)=O)nc1Cl**

ion formed	atom	proton affinity (kJ/mol)
CSc1[nH]nnc1C([NH3+])(OCC(O)C=O)n1nc(C(N)=O)nc1Cl	N	928.7
CSc1[nH]n[nH+]c1C(N)(OCC(O)C=O)n1nc(C(N)=O)nc1Cl	N	926.9
CSc1[nH]nnc1C(N)(OCC(O)C=O)n1[nH+]c(C(N)=O)nc1Cl	N	922.6
CSc1[nH]nnc1C(N)(OCC(O)C=O)n1nc(C(N)=O)[nH+]c1Cl	N	913.4
CSc1[nH]nnc1C(N)(OCC(O)C=O)n1nc(C(N)=[OH+])nc1Cl	O	906.7
CSc1[nH][nH+]nc1C(N)(OCC(O)C=O)n1nc(C(N)=O)nc1Cl	N	852.0
C[SH+]c1[nH]nnc1C(N)(OCC(O)C=O)n1nc(C(N)=O)nc1Cl	S	822.8

**CN(CCl)C(=O)CN**

ion formed	atom	proton affinity (kJ/mol)
CN(CCl)C(=O)C[NH3+]	N	923.9
CN(CCl)C(=[OH+])CN	O	920.1

**CC(N)CCBr**

ion formed	atom	proton affinity (kJ/mol)
CC([NH3+])CCBr	N	931.8

**COCCC(=N)OCC1CC1**

ion formed	atom	proton affinity (kJ/mol)
COCCC(=[NH2+])OCC1CC1	N	985.3

**NC(=O)C(N)C(=O)NCCl**

ion formed	atom	proton affinity (kJ/mol)
NC(=O)C([NH3+])C(=O)NCCl	N	894.5
NC(=[OH+])C(N)C(=O)NCCl	O	889.8
NC(=O)C(N)C(=[OH+])NCCl	O	889.7